Isomers (calculated, isolated molecules, 298.15 K)

**C11H19NO3S (±1.1 kJ/mol)**

| isomer | enthalpy above the lowest of these (kJ/mol) |
| --- | --- |
| CSCC(=O)[C@H](C(N)=O)[C@@H]1C[C@H](C(C)C)O1 | 0 |
| CSCC(=O)[C@H](C(N)=O)[C@@H]1C[C@@H](C(C)C)O1 | 1 |
| CSCC(=O)[C@H](C(N)=O)[C@H]1C[C@@H](C(C)C)O1 | 5 |
| CSCC(=O)[C@H](C(N)=O)[C@H]1C[C@H](C(C)C)O1 | 6 |

**C13H17NO2 (±1.1 kJ/mol)**

| isomer | enthalpy above the lowest of these (kJ/mol) |
| --- | --- |
| COc1ccc(CN(C)/C=C/C(C)=O)cc1 | 0 |
| COc1ccc(CN(C)/C=C\C(C)=O)cc1 | 19 |

**C8H13NO3 (±0.9 kJ/mol)**

| isomer | enthalpy above the lowest of these (kJ/mol) |
| --- | --- |
| CC(=O)CC(=O)O/N=C/C(C)C | 0 |
| CC(=O)CC(=O)O/N=C\C(C)C | 2 |

**C9H13N3O2 (±3 kJ/mol)**

| isomer | enthalpy above the lowest of these (kJ/mol) |
| --- | --- |
| CC(C)(C)c1nnc(N)cc1C(=O)O | 0 |
| O=C(NCCO)NNc1ccccc1 | 11 |
| C=Cn1ncc(C(=O)OC(C)(C)C)n1 | 75 |
| CO[C@H]1Cc2cncnc2C[C@H]1NO | 161 |
| CC(C)c1cc(CN)nc([N+](=O)[O-])c1 | 233 |

**C12H24Si (±2 kJ/mol)**

| isomer | enthalpy above the lowest of these (kJ/mol) |
| --- | --- |
| C[Si](C)(C)[C@H]1CC[C@@H]2CCC[C@H]2C1 | 0 |
| CC(C)(C)[C@H]1CCC=C1[Si](C)(C)C | 55 |
| CC(C)[C@H]1C=CCC[C@@H]1[Si](C)(C)C | 58 |
| C=C[C@H]1CCCC[C@@H]([Si](C)(C)C)C1 | 89 |
| C[Si](C)(C)[C@H]1CC[C@@H](C2CCC2)C1 | 98 |

**C9H12ClNO (±0.9 kJ/mol)**

| isomer | enthalpy above the lowest of these (kJ/mol) |
| --- | --- |
| C#C[C@H]1CN[C@H]2OCC[C@H]2[C@@H]1Cl | 0 |
| C#C[C@H]1CN[C@H]2OCC[C@H]2[C@H]1Cl | 14 |
| C#C[C@H]1CN[C@H]2OCC[C@@H]2[C@H]1Cl | 24 |
| C#C[C@H]1CN[C@@H]2OCC[C@H]2[C@H]1Cl | 27 |

**C13H18O3 (±1.1 kJ/mol)**

| isomer | enthalpy above the lowest of these (kJ/mol) |
| --- | --- |
| C=C(C)C[C@H](O)[C@H](O)c1ccc(OC)cc1 | 0 |
| C=C(C)C[C@H](O)[C@@H](O)c1ccc(OC)cc1 | 5 |

**C8H11O4P (±2 kJ/mol)**

| isomer | enthalpy above the lowest of these (kJ/mol) |
| --- | --- |
| O=P(O)(O)OCCc1ccccc1 | 0 |
| Cc1ccc(COP(=O)(O)O)cc1 | 1 |